# Electron affinities of radicals (computed, isolated molecules, 298.15 K, from a machine-learned potential, ±0.5 kcal/mol)

radical,anion,electron affinity (kcal/mol)
O=C[N]C(B(O)O)C(=O)O,O=C[N-]C(B(O)O)C(=O)O,96.0
O=CN[C](B(O)O)C(=O)O,O=CN[C-](B(O)O)C(=O)O,64.9
[O]B(O)C(NC=O)C(=O)O,O=CNC(B([O-])O)C(=O)O,88.9
[O]C(=O)C(NC=O)B(O)O,O=CNC(B(O)O)C(=O)[O-],101.8
CO[CH]C(=O)Nc1cccc(C(C)C)c1,CO[CH-]C(=O)Nc1cccc(C(C)C)c1,33.6
COCC(=O)[N]c1cccc(C(C)C)c1,COCC(=O)[N-]c1cccc(C(C)C)c1,65.3
CN(C)N1C[C](C#N)CC1=O,CN(C)N1C[C-](C#N)CC1=O,39.8
CN(C)N1CC(C#N)[CH]C1=O,CN(C)N1CC(C#N)[CH-]C1=O,53.2
O=Cc1cccc2c1[N]C(c1ccccc1)=C2,O=Cc1cccc2cc(-c3ccccc3)[n-]c12,70.2